**Calculated bond strengths of O=[N+]([O-])CSCCO (isolated molecules, 298.15 K, from a machine-learned potential, ±0.02 eV)**

bond	radicals formed	bond dissociation enthalpy (eV)
C-S	[CH2][N+](=O)[O-] + OCC[S]	3.140
C-S	O=[N+]([O-])C[S] + [CH2]CO	3.365
C-C	[CH2]SC[N+](=O)[O-] + [CH2]O	3.581
C-O	[CH2]CSC[N+](=O)[O-] + hydroxyl radical, [OH]	4.080
C-H	O=[N+]([O-])[CH]SCCO + hydrogen atom, [H]	3.917
C-H	O=[N+]([O-])CS[CH]CO + hydrogen atom, [H]	4.152
C-H	O=[N+]([O-])CSC[CH]O + hydrogen atom, [H]	3.966
O-H	[O]CCSC[N+](=O)[O-] + hydrogen atom, [H]	4.619
C-N	O=[N+][O-] + [CH2]SCCO	2.255